Geometry and vibrations of CC(C)(N)c1c[nH]c(/C=N/O)n1, C7H12N4O, computed (isolated molecules, Å, at the energy minimum):

Harmonic vibrations (cm^-1): 47, 68, 100, 154, 177, 200, 238, 282, 289, 302, 339, 356, 380, 408, 428, 442, 457, 536, 580, 624, 699, 743, 782, 827, 867, 912, 956, 956, 985, 1000, 1016, 1027, 1035, 1091, 1113, 1178, 1246, 1259, 1273, 1313, 1358, 1377, 1403, 1415, 1433, 1486, 1493, 1494, 1504, 1512, 1563, 1594, 1665, 1683, 3033, 3039, 3107, 3120, 3128, 3132, 3168, 3281, 3475, 3558, 3664, 3840
Zero-point energy: 5.406 eV
Entropy at 298.15 K (vibrations below 60 cm^-1 counted as 60): 453.5 J/(mol K)
Rotational constants (GHz): 2.656, 0.422, 0.394

24
CC(C)(N)c1c[nH]c(/C=N/O)n1
C 1.471 -1.028 1.920
C 0.093 -0.388 1.776
C -0.965 -1.272 2.418
N 0.122 0.888 2.503
C -0.202 -0.183 0.312
C -1.174 -0.741 -0.480
N -0.989 -0.208 -1.732
C 0.069 0.637 -1.654
C 0.574 1.394 -2.780
N 0.014 1.255 -3.920
O 0.634 2.059 -4.876
N 0.568 0.678 -0.436
H 1.496 -1.995 1.419
H 1.703 -1.162 2.976
H 2.229 -0.390 1.468
H -1.956 -0.821 2.333
H -0.991 -2.254 1.946
H -0.736 -1.398 3.474
H -0.791 1.325 2.444
H 0.758 1.515 2.023
H -1.957 -1.447 -0.272
H -1.519 -0.389 -2.566
H 1.417 2.056 -2.620
H 0.134 1.867 -5.673